Calculated conformers (isolated molecules, atoms numbered as in the SMILES, hydrogens last, ±0.1 kcal/mol):

NC(=O)c1ccc2ccc(F)nc2c1

conformer,shape,energy above the lowest (kcal/mol)
1,H15-N1-C2-O3 162°; N1-C2-C4-C5 162°,0.00
2,H15-N1-C2-O3 -10°; N1-C2-C4-C5 23°,1.22

CC(C)(C)C(=O)CCC(=O)CF

conformer,shape,energy above the lowest (kcal/mol)
1,C1-C2-C5-O6 16°; C2-C5-C7-C8 -164°; C5-C7-C8-C9 64°; C7-C8-C9-O10 15°; C8-C9-C11-F12 -16°,0.00
2,C1-C2-C5-O6 -58°; C2-C5-C7-C8 -169°; C5-C7-C8-C9 68°; C7-C8-C9-O10 10°; C8-C9-C11-F12 -9°,1.01
3,C1-C2-C5-O6 -97°; C2-C5-C7-C8 -167°; C5-C7-C8-C9 62°; C7-C8-C9-O10 38°; C8-C9-C11-F12 -174°,1.28
4,C1-C2-C5-O6 17°; C2-C5-C7-C8 -167°; C5-C7-C8-C9 -178°; C7-C8-C9-O10 1°; C8-C9-C11-F12 3°,1.85

c1ccc(Oc2cnn[nH]2)cc1

conformer,shape,energy above the lowest (kcal/mol)
1,C3-C4-O5-C6 -69°; C4-O5-C6-C7 -8°,0.00
2,C3-C4-O5-C6 -90°; C4-O5-C6-C7 180°,1.43

OCN1CC[C@H](F)C1

conformer,shape,energy above the lowest (kcal/mol)
1,H9-O1-C2-N3 63°; O1-C2-N3-C4 46°,0.00
2,H9-O1-C2-N3 55°; O1-C2-N3-C4 -171°,0.71
3,H9-O1-C2-N3 79°; O1-C2-N3-C4 -64°,0.80
4,H9-O1-C2-N3 -48°; O1-C2-N3-C4 -76°,1.49
5,H9-O1-C2-N3 178°; O1-C2-N3-C4 62°,1.53